## Calculated enthalpies of homolysis of Clc1nnc(Br)s1 (isolated molecules, 298.15 K, from a machine-learned potential, ±0.019 eV)

| bond | radicals formed | enthalpy of homolysis (eV) |
| --- | --- | --- |
| C-Br | Clc1nn[c]s1 + [Br] | 3.421 |
| C-Cl | [Cl] + Brc1nn[c]s1 | 4.050 |